**Computed heats of reaction (gas phase, 298.15 K, ±2 kJ/mol)**

reaction                                                                                                    reaction enthalpy (kJ/mol)  ΔG (kJ/mol)
c1n[nH]c2c1CCNCC2 + O[N+](=O)[O-] (nitric acid) = O=[N+]([O-])c1n[nH]c2c1CCNCC2 + O (water)                 -114.6                      -109.2
O=[N+]([O-])C1CCCCC1 (nitrocyclohexane) + 3 [H][H] (hydrogen) = NC1CCCCC1 (aminocyclohexane) + 2 O (water)  -427.8                      -413.2
CC(=O)ON1CCC(CN)C1 + ClCl (chlorine) = CC(=O)ON1CCC(CN)C1Cl + Cl (hydrogen chloride)                        -139.6                      -137.8
CC(=O)C=O + ClCl (chlorine) = O=CC(=O)CCl + Cl (hydrogen chloride)                                          -95.7                       -93.3
C#CCC1CCO1 + [H][H] (hydrogen) = C=CCC1CCO1                                                                 -167.4                      -129.8
CN(C)C=NN + ClCl (chlorine) = CN(C=NN)CCl + Cl (hydrogen chloride)                                          -138.7                      -134.4